## Conformers (calculated, isolated molecules, atoms numbered as in the SMILES, hydrogens last, ±0.004 eV)

### N#CC[C@@](O)(C#N)CCO

conformer: shape | relative energy (eV)
- 1: C2-C3-C4-O5 -179°; C3-C4-O5-H13 -163°; C3-C4-C8-C9 -174°; C4-C8-C9-O10 -58°; C8-C9-O10-H18 170°; hydrogen bond O5-H···O10 1.89 Å | 0.000
- 2: C2-C3-C4-O5 69°; C3-C4-O5-H13 -163°; C3-C4-C8-C9 -172°; C4-C8-C9-O10 -58°; C8-C9-O10-H18 170°; hydrogen bond O5-H···O10 1.89 Å | 0.009
- 3: C2-C3-C4-O5 -57°; C3-C4-O5-H13 -164°; C3-C4-C8-C9 -172°; C4-C8-C9-O10 -58°; C8-C9-O10-H18 169°; hydrogen bond O5-H···O10 1.91 Å | 0.081
- 4: C2-C3-C4-O5 55°; C3-C4-O5-H13 -93°; C3-C4-C8-C9 59°; C4-C8-C9-O10 53°; C8-C9-O10-H18 -127°; hydrogen bond O5-H···O10 1.89 Å | 0.092
- 5: C2-C3-C4-O5 -54°; C3-C4-O5-H13 61°; C3-C4-C8-C9 175°; C4-C8-C9-O10 -78°; C8-C9-O10-H18 57°; hydrogen bond O10-H···O5 2.09 Å | 0.136

18
N#CC[C@@](O)(C#N)CCO conformer 1, 0.000 eV
N 0.014 1.583 -3.198
C 0.615 1.392 -2.229
C 1.350 1.108 -1.000
C 0.466 0.506 0.100
O 1.338 0.318 1.187
C -0.599 1.477 0.465
N -1.445 2.205 0.767
C -0.181 -0.807 -0.355
C -1.170 -1.373 0.640
O -0.482 -1.582 1.876
H 2.143 0.392 -1.209
H 1.807 2.020 -0.623
H 0.897 -0.293 1.795
H 0.631 -1.518 -0.520
H -0.696 -0.648 -1.303
H -1.999 -0.677 0.783
H -1.567 -2.317 0.263
H -1.121 -1.785 2.560

18
N#CC[C@@](O)(C#N)CCO conformer 2, 0.009 eV
N 1.073 2.387 2.408
C 0.473 2.214 1.436
C -0.246 1.990 0.184
C -0.482 0.494 -0.068
O -1.412 0.075 0.895
C -1.061 0.369 -1.433
N -1.480 0.253 -2.505
C 0.823 -0.309 -0.003
C 0.673 -1.749 -0.443
O -0.309 -2.363 0.395
H -1.215 2.484 0.233
H 0.323 2.426 -0.636
H -1.367 -0.891 0.931
H 1.172 -0.266 1.029
H 1.573 0.169 -0.635
H 1.631 -2.261 -0.341
H 0.359 -1.796 -1.488
H -0.529 -3.226 0.042

18
N#CC[C@@](O)(C#N)CCO conformer 3, 0.081 eV
N 0.417 3.268 2.334
C 0.677 2.230 1.900
C 1.041 0.925 1.352
C 0.036 0.416 0.315
O -1.214 0.389 0.951
C 0.015 1.343 -0.848
N 0.013 2.011 -1.791
C 0.463 -0.976 -0.171
C -0.361 -1.495 -1.330
O -1.728 -1.528 -0.918
H 2.033 0.996 0.908
H 1.071 0.199 2.164
H -1.794 -0.162 0.409
H 0.372 -1.649 0.682
H 1.509 -0.948 -0.480
H -0.021 -2.496 -1.599
H -0.244 -0.841 -2.197
H -2.284 -1.683 -1.683

18
N#CC[C@@](O)(C#N)CCO conformer 4, 0.092 eV
N 0.400 2.190 1.783
C -0.129 1.172 1.637
C -0.766 -0.121 1.404
C -0.043 -0.931 0.295
O 1.320 -1.065 0.606
C -0.638 -2.286 0.338
N -1.157 -3.318 0.363
C -0.253 -0.384 -1.127
C 0.200 1.050 -1.339
O 1.556 1.210 -0.919
H -0.716 -0.693 2.329
H -1.816 0.029 1.152
H 1.766 -0.322 0.171
H -1.308 -0.464 -1.394
H 0.303 -1.045 -1.792
H 0.130 1.286 -2.402
H -0.443 1.748 -0.804
H 1.594 1.944 -0.300

### N#CC[C@@](O)(C#N)CN

- 1: C2-C3-C4-O5 65°; C3-C4-O5-H12 -159°; C3-C4-C8-N9 172°; C4-C8-N9-H15 83°; hydrogen bond O5-H···N9 2.12 Å | 0.000
- 2: C2-C3-C4-O5 176°; C3-C4-O5-H12 -160°; C3-C4-C8-N9 169°; C4-C8-N9-H15 -157°; hydrogen bond O5-H···N9 2.11 Å | 0.011
- 3: C2-C3-C4-O5 70°; C3-C4-O5-H12 -102°; C3-C4-C8-N9 89°; C4-C8-N9-H15 -88°; hydrogen bond O5-H···N9 1.93 Å | 0.046
- 4: C2-C3-C4-O5 -61°; C3-C4-O5-H12 -160°; C3-C4-C8-N9 172°; C4-C8-N9-H15 82°; hydrogen bond O5-H···N9 2.15 Å | 0.081
- 5: C2-C3-C4-O5 -56°; C3-C4-O5-H12 60°; C3-C4-C8-N9 -59°; C4-C8-N9-H15 -78° | 0.106

16
N#CC[C@@](O)(C#N)CN conformer 1, 0.000 eV
N 2.407 0.613 -2.192
C 1.286 0.653 -1.915
C -0.131 0.657 -1.556
C -0.326 0.421 -0.056
O 0.223 1.510 0.626
C -1.788 0.329 0.205
N -2.916 0.209 0.432
C 0.323 -0.881 0.430
N 0.239 -0.898 1.883
H -0.566 1.620 -1.817
H -0.645 -0.116 -2.127
H 0.383 1.187 1.526
H -0.148 -1.735 -0.064
H 1.373 -0.844 0.142
H -0.661 -1.235 2.199
H 0.949 -1.491 2.285

16
N#CC[C@@](O)(C#N)CN conformer 2, 0.011 eV
N -1.230 2.287 2.005
C -1.397 1.564 1.119
C -1.582 0.623 0.016
C -0.260 0.045 -0.492
O -0.596 -0.892 -1.478
C 0.580 1.124 -1.076
N 1.274 1.938 -1.513
C 0.547 -0.640 0.618
N 1.640 -1.363 -0.019
H -2.197 -0.211 0.350
H -2.098 1.117 -0.805
H 0.184 -1.465 -1.547
H -0.117 -1.361 1.096
H 0.858 0.096 1.362
H 1.972 -2.114 0.566
H 2.422 -0.749 -0.203

16
N#CC[C@@](O)(C#N)CN conformer 3, 0.046 eV
N 2.460 1.516 -0.229
C 1.639 1.108 0.475
C 0.552 0.597 1.306
C -0.287 -0.456 0.548
O 0.446 -1.632 0.375
C -1.464 -0.743 1.392
N -2.403 -0.912 2.044
C -0.784 0.063 -0.832
N 0.223 -0.239 -1.837
H 0.966 0.131 2.198
H -0.077 1.433 1.611
H 0.736 -1.591 -0.556
H -1.037 1.121 -0.747
H -1.691 -0.482 -1.082
H 0.916 0.490 -1.926
H -0.195 -0.406 -2.738

16
N#CC[C@@](O)(C#N)CN conformer 4, 0.081 eV
N 3.242 -0.457 -1.839
C 2.487 -0.064 -1.059
C 1.551 0.436 -0.054
C 0.127 -0.074 -0.262
O -0.316 0.369 -1.512
C 0.096 -1.559 -0.187
N 0.014 -2.707 -0.069
C -0.799 0.461 0.838
N -2.164 0.109 0.477
H 1.909 0.145 0.934
H 1.524 1.523 -0.111
H -1.283 0.321 -1.469
H -0.472 0.084 1.811
H -0.707 1.547 0.833
H -2.377 -0.845 0.737
H -2.832 0.711 0.933

### N#CC[C@@](O)(C#N)Oc1ccccc1

- 1: C2-C3-C4-O5 57°; C3-C4-O5-H17 -60°; C3-C4-O8-C9 -171°; C4-O8-C9-C10 167° | 0.000
- 2: C2-C3-C4-O5 179°; C3-C4-O5-H17 175°; C3-C4-O8-C9 178°; C4-O8-C9-C10 93° | 0.000
- 3: C2-C3-C4-O5 -62°; C3-C4-O5-H17 171°; C3-C4-O8-C9 175°; C4-O8-C9-C10 93° | 0.011
- 4: C2-C3-C4-O5 -180°; C3-C4-O5-H17 174°; C3-C4-O8-C9 44°; C4-O8-C9-C10 68° | 0.045
- 5: C2-C3-C4-O5 58°; C3-C4-O5-H17 -71°; C3-C4-O8-C9 -51°; C4-O8-C9-C10 104° | 0.056

### N#CC[C@@](O)(C#N)c1ccc([N+](=O)[O-])cc1

- 1: C2-C3-C4-O5 63°; C3-C4-O5-H19 -178°; C3-C4-C8-C9 -91°; C10-C11-N12-O13 -177° | 0.000
- 2: C2-C3-C4-O5 -55°; C3-C4-O5-H19 60°; C3-C4-C8-C9 96°; C10-C11-N12-O13 -179° | 0.005
- 3: C2-C3-C4-O5 58°; C3-C4-O5-H19 61°; C3-C4-C8-C9 94°; C10-C11-N12-O13 2° | 0.050
- 4: C2-C3-C4-O5 179°; C3-C4-O5-H19 70°; C3-C4-C8-C9 -88°; C10-C11-N12-O13 -180° | 0.060

### N#CCC[C@@](O)(C#N)C(N)=O

- 1: C2-C3-C4-C5 -179°; C3-C4-C5-O6 61°; C4-C5-O6-H16 -117°; C4-C5-C9-N10 -69°; C5-C9-N10-H17 -19°; hydrogen bond O6-H···O11 1.95 Å | 0.000
- 2: C2-C3-C4-C5 82°; C3-C4-C5-O6 63°; C4-C5-O6-H16 -117°; C4-C5-C9-N10 -73°; C5-C9-N10-H17 -8°; hydrogen bond O6-H···O11 1.91 Å | 0.006
- 3: C2-C3-C4-C5 175°; C3-C4-C5-O6 -63°; C4-C5-O6-H16 157°; C4-C5-C9-N10 107°; C5-C9-N10-H17 -174° | 0.114
- 4: C2-C3-C4-C5 -180°; C3-C4-C5-O6 -176°; C4-C5-O6-H16 158°; C4-C5-C9-N10 101°; C5-C9-N10-H17 1° | 0.123
- 5: C2-C3-C4-C5 59°; C3-C4-C5-O6 43°; C4-C5-O6-H16 155°; C4-C5-C9-N10 126°; C5-C9-N10-H17 -169° | 0.141

18
N#CCC[C@@](O)(C#N)C(N)=O conformer 1, 0.000 eV
N -2.826 -1.710 2.409
C -1.836 -1.471 1.863
C -0.605 -1.137 1.150
C -0.920 -0.403 -0.152
C 0.366 -0.070 -0.926
O 1.044 -1.240 -1.267
C -0.000 0.690 -2.139
N -0.322 1.350 -3.033
C 1.307 0.798 -0.054
N 0.905 2.057 0.200
O 2.307 0.283 0.405
H 0.015 -0.526 1.807
H -0.057 -2.053 0.938
H -1.479 0.510 0.050
H -1.532 -1.033 -0.796
H 1.893 -1.189 -0.798
H 0.206 2.495 -0.373
H 1.534 2.648 0.715

18
N#CCC[C@@](O)(C#N)C(N)=O conformer 2, 0.006 eV
N -0.175 1.032 2.894
C -0.745 0.392 2.119
C -1.471 -0.371 1.102
C -1.184 0.115 -0.321
C 0.126 -0.455 -0.898
O 0.029 -1.843 -0.997
C 0.337 0.146 -2.231
N 0.491 0.694 -3.237
C 1.335 -0.128 0.015
N 1.764 1.139 0.029
O 1.792 -1.031 0.689
H -2.535 -0.269 1.310
H -1.219 -1.426 1.195
H -1.173 1.204 -0.362
H -1.978 -0.237 -0.978
H 0.719 -2.183 -0.402
H 1.408 1.826 -0.610
H 2.479 1.397 0.684

18
N#CCC[C@@](O)(C#N)C(N)=O conformer 3, 0.114 eV
N -3.490 -2.390 -0.328
C -2.733 -1.546 -0.552
C -1.750 -0.497 -0.809
C -0.664 -0.497 0.266
C 0.450 0.504 -0.043
O 1.073 0.087 -1.247
C -0.098 1.864 -0.205
N -0.519 2.919 -0.417
C 1.415 0.509 1.163
N 2.594 -0.099 0.928
O 1.072 0.998 2.216
H -2.264 0.464 -0.835
H -1.310 -0.666 -1.791
H -0.201 -1.481 0.330
H -1.082 -0.253 1.240
H 1.506 0.841 -1.656
H 3.233 -0.212 1.694
H 2.768 -0.545 0.047

18
N#CCC[C@@](O)(C#N)C(N)=O conformer 4, 0.123 eV
N 0.191 3.328 -2.495
C 0.473 2.489 -1.751
C 0.788 1.409 -0.818
C -0.276 0.316 -0.907
C -0.039 -0.870 0.037
O -1.062 -1.805 -0.259
C 1.286 -1.466 -0.208
N 2.296 -1.980 -0.438
C -0.097 -0.380 1.499
N -1.265 -0.636 2.118
O 0.836 0.224 1.985
H 1.771 1.009 -1.067
H 0.854 1.816 0.189
H -1.262 0.721 -0.677
H -0.314 -0.089 -1.917
H -0.781 -2.680 0.024
H -1.999 -1.122 1.638
H -1.400 -0.284 3.047

### N#CCC[C@@](O)(C#N)CF

- 1: C2-C3-C4-C5 179°; C3-C4-C5-O6 -59°; C4-C5-O6-H15 -172°; C4-C5-C9-F10 174° | 0.000
- 2: C2-C3-C4-C5 -73°; C3-C4-C5-O6 -171°; C4-C5-O6-H15 -170°; C4-C5-C9-F10 170° | 0.035
- 3: C2-C3-C4-C5 177°; C3-C4-C5-O6 -56°; C4-C5-O6-H15 -76°; C4-C5-C9-F10 65° | 0.055
- 4: C2-C3-C4-C5 178°; C3-C4-C5-O6 -63°; C4-C5-O6-H15 167°; C4-C5-C9-F10 -62° | 0.073
- 5: C2-C3-C4-C5 178°; C3-C4-C5-O6 -175°; C4-C5-O6-H15 -172°; C4-C5-C9-F10 172° | 0.084

17
N#CCC[C@@](O)(C#N)CF conformer 1, 0.000 eV
N -2.710 -1.332 2.766
C -1.751 -1.248 2.127
C -0.555 -1.105 1.300
C -0.683 0.097 0.365
C 0.565 0.282 -0.491
O 1.656 0.453 0.382
C 0.772 -0.916 -1.343
N 0.914 -1.860 -1.996
C 0.407 1.505 -1.382
F 1.603 1.718 -2.042
H -0.415 -2.022 0.728
H 0.310 -0.982 1.949
H -0.816 1.006 0.950
H -1.550 -0.024 -0.285
H 2.426 0.690 -0.145
H 0.204 2.375 -0.760
H -0.377 1.361 -2.122

17
N#CCC[C@@](O)(C#N)CF conformer 2, 0.035 eV
N -0.228 -2.584 -1.771
C -0.275 -1.429 -1.793
C -0.299 0.033 -1.779
C 0.620 0.634 -0.714
C 0.143 0.506 0.734
O 1.034 1.293 1.489
C -1.237 1.043 0.847
N -2.317 1.452 0.889
C 0.168 -0.927 1.252
F -0.062 -0.877 2.617
H -1.328 0.367 -1.640
H 0.021 0.379 -2.761
H 0.722 1.701 -0.905
H 1.615 0.194 -0.771
H 0.863 1.120 2.420
H 1.157 -1.352 1.088
H -0.596 -1.553 0.798

17
N#CCC[C@@](O)(C#N)CF conformer 3, 0.055 eV
N -3.788 1.373 0.315
C -2.810 0.809 0.560
C -1.555 0.113 0.838
C -0.545 0.344 -0.285
C 0.803 -0.316 0.020
O 1.331 0.132 1.251
C 0.630 -1.777 0.128
N 0.465 -2.920 0.154
C 1.807 -0.055 -1.099
F 2.060 1.307 -1.113
H -1.154 0.475 1.783
H -1.765 -0.950 0.955
H -0.935 -0.048 -1.225
H -0.369 1.411 -0.418
H 1.678 1.018 1.099
H 2.741 -0.572 -0.895
H 1.408 -0.345 -2.069

17
N#CCC[C@@](O)(C#N)CF conformer 4, 0.073 eV
N 2.558 0.953 3.028
C 1.796 1.061 2.166
C 0.828 1.154 1.075
C 0.462 -0.237 0.559
C -0.588 -0.188 -0.543
O -1.764 0.360 0.021
C -0.120 0.651 -1.669
N 0.210 1.327 -2.547
C -0.903 -1.594 -1.051
F 0.228 -2.166 -1.587
H 1.262 1.758 0.278
H -0.061 1.668 1.437
H 0.043 -0.835 1.369
H 1.344 -0.750 0.182
H -2.380 0.590 -0.680
H -1.671 -1.556 -1.823
H -1.245 -2.196 -0.211